Calculated interaction energies of NCC([SiH3])=S and methane, C, S···C (isolated molecules, molecules kept rigid in the shapes that they have in contact, zero with the same shapes far apart, ±0.4 kJ/mol):

distance (Å)  energy (kJ/mol)
3.95          -4
4.15          -6
4.35          -7
4.55          -7
4.75          -6
5.05          -4
5.35          -3
5.85          -2
6.35          -1
7.35          0
8.35          0
10.35         0